# Reaction enthalpies from bond strengths (computed, gas phase, 298.15 K, bond dissociation enthalpies in kJ/mol, ±1.9 kJ/mol)

C#CCCN=C=S + O (water) -> OCN=C=S + C#CC (propyne); broken C-C in C#CCCN=C=S 290, O-H in O (water) 496; formed C-O in OCN=C=S 361, C-H in C#CC (propyne) 383; ΔH 786 - 744 = 42 kJ/mol

CC(=O)CCN=C=S + S (hydrogen sulfide) -> S=C=NCS + CC(C)=O (acetone); broken C-C in CC(=O)CCN=C=S 315, S-H in S (hydrogen sulfide) 380; formed C-S in S=C=NCS 266, C-H in CC(C)=O (acetone) 403; ΔH 695 - 669 = 26 kJ/mol

CCCN=C=S + CCl (chloromethane) -> C (methane) + CC(Cl)CN=C=S; broken H-C in CCCN=C=S 420, C-Cl in CCl (chloromethane) 350; formed H-C in C (methane) 438, C-Cl in CC(Cl)CN=C=S 357; ΔH 770 - 795 = -25 kJ/mol